Acidities of COC(=O)CCCN, calculated (isolated molecules, 298.15 K, from a machine-learned potential, ±0.5 kcal/mol)

ion formed,atom,deprotonation enthalpy (kcal/mol)
COC(=O)[CH-]CCN,C,368.8